## Tautomers, computed (gas phase, 298.15 K, from a machine-learned potential, ±0.5 kcal/mol)

tautomer A: tautomer B, ΔH (A to B) (kcal/mol), ΔG (A to B) (kcal/mol)
- C=C(O)OC1COC(N(C)C)C1: CC(=O)OC1COC(N(C)C)C1, -26.5, -26.6
- C=C(O)OC1COC(N)C1: CC(=O)OC1COC(N)C1, -26.1, -26.8
- C=C(O)OC1COC(OC(C)=O)C1: CC(=O)OC1COC(OC(C)=O)C1, -26.4, -27.1
- C=C(O)OC1CC(OC(C)=O)CO1: CC(=O)OC1COC(OC(C)=O)C1, -24.6, -25.6
- C=C(O)OC1COC(OC(=C)O)C1: CC(=O)OC1COC(OC(C)=O)C1, -52.0, -53.4
- C=C(O)OC1COC(c2ccccc2)C1: CC(=O)OC1COC(c2ccccc2)C1, -26.1, -26.0
- CC(C)(C)C1COC(=C(N)O)C1: CC(C)(C)C1COC(C(N)=O)C1, -24.5, -24.2
- CC(C)(C)C1COC(C(=N)O)C1: CC(C)(C)C1COC(C(N)=O)C1, -12.6, -12.8
- CC(C)(C)C1COC(=[N+]([O-])O)C1: CC(C)(C)C1COC([N+](=O)[O-])C1, -15.1, -14.7
- CC(C)(C)C1C=C([NH+]([O-])O)OC1: CC(C)(C)C1COC([N+](=O)[O-])C1, -36.4, -35.9
- CC(C)C1CC(=C(N)O)CO1: CC(C)C1CC(C(N)=O)CO1, -24.4, -23.6
- CC(C)C1CC(C(=N)O)CO1: CC(C)C1CC(C(N)=O)CO1, -12.8, -12.9
- CC(C)C1CC(=[N+]([O-])O)CO1: CC(C)C1CC([N+](=O)[O-])CO1, -11.4, -11.1
- CC(C)C1COC(C(=N)O)C1: CC(C)C1COC(C(N)=O)C1, -12.6, -12.9
- CC(C)C1COC(=C(N)O)C1: CC(C)C1COC(C(N)=O)C1, -25.3, -25.2
- CC1CC(=C(N)O)CO1: CC1CC(C(N)=O)CO1, -24.3, -23.5
- CC1CC(C(=N)O)CO1: CC1CC(C(N)=O)CO1, -12.6, -13.2
- CC1CC(=CO)CO1: CC1CC(C=O)CO1, -8.0, -7.9
- CC1COC(=C(O)O)C1: CC1COC(C(=O)O)C1, -25.0, -24.2